## Computed geometry (gas phase, Å, at the energy minimum)

### c1cc(O[C@H]2CC[C@H]3CCCCC[C@H]3C2)c2nccnc2c1, C19H24N2O

Rotational constants (GHz): 0.676, 0.126, 0.117

46
c1cc(O[C@H]2CC[C@H]3CCCCC[C@H]3C2)c2nccnc2c1 C19H24N2O
H 2.4631 1.3058 -1.1418
H -0.5590 0.0547 0.5161
C -0.9185 1.0511 -2.4174
H -0.4808 -3.1766 1.0126
C 0.7733 -2.5513 4.1376
H 0.2169 -0.0298 3.0856
C 1.2911 -0.2411 3.1018
H 2.7423 -1.1111 1.8146
C 2.0585 0.6952 0.9050
C -2.7842 4.5301 -3.5326
H -3.9618 1.0658 -4.8772
H 1.1452 -3.2363 4.9026
N -1.0699 3.4464 -2.2661
C -2.5030 -0.1186 -3.8317
H -1.3192 5.4799 -2.2443
H -0.8033 -1.3536 -0.4954
H 1.7746 0.6959 3.3900
H 1.2587 1.4179 1.0893
H 2.6735 -1.5506 4.0741
O 0.1370 1.1689 -1.5914
C -1.4048 -0.1260 -2.9407
H -3.2629 5.4594 -3.8157
C -1.5474 2.2855 -2.7821
C -3.1221 1.0437 -4.1993
C 0.7343 -3.2691 2.7926
H 0.9479 -0.6821 -1.9945
C -1.6850 4.5418 -2.6431
H 1.4996 -2.1598 0.2564
C -2.6474 2.2675 -3.6740
H -0.8244 -1.9218 2.1749
H 0.2361 -4.2297 2.9340
H 2.8830 -0.3613 -0.7727
N -3.2660 3.4238 -4.0446
C -0.0069 -2.4821 1.7102
H 2.9785 1.1532 1.2703
C 1.7842 -0.5942 1.6957
C 0.8541 -1.5319 0.8816
H -2.8516 -1.0636 -4.2241
C -0.0352 -0.7163 -0.0562
H 1.5062 -0.8256 5.1566
H -0.9563 -1.0711 -2.6799
C 0.7925 -0.0224 -1.1364
H 1.7507 -3.4976 2.4567
C 2.1461 0.4237 -0.5874
H -0.2546 -2.3035 4.4194
C 1.6165 -1.2830 4.1710

### c1cc(O[C@H]2CC[C@@H]3CCCCC[C@H]3C2)c2nccnc2c1, C19H24N2O

Rotational constants (GHz): 0.737, 0.119, 0.114

46
c1cc(O[C@H]2CC[C@@H]3CCCCC[C@H]3C2)c2nccnc2c1 C19H24N2O
H -3.3170 2.3380 2.7568
C -0.8745 -1.5280 1.1711
O 1.2643 -1.5688 0.1825
C -0.0719 0.4466 -0.1430
C -2.2923 -0.9711 1.1041
H 4.7396 -2.0915 -3.7242
C -2.2947 0.5522 0.9862
C -3.7736 2.4744 1.7718
H -2.8243 -1.3990 0.2475
H -0.4770 -1.5187 -0.9277
C -3.7094 1.1363 1.0375
H 2.4510 -1.2486 -4.2167
H -1.0428 3.0654 1.4506
H -0.3783 -1.1736 2.0780
N 3.7180 -2.4584 0.7107
C -1.6553 3.4173 0.6156
H -3.1321 4.5108 1.7347
C -0.0589 -1.0689 -0.0200
C 3.9974 -1.9685 -2.9502
C -3.0981 3.6467 1.0675
H 0.5162 0.7622 -1.0061
H -4.1145 1.2356 0.0252
H 0.4078 0.8684 0.7458
C 2.7361 -1.5069 -3.2065
H -0.6511 2.7100 -1.1561
C 1.7788 -1.3492 -2.1775
H -4.3610 0.4317 1.5596
H -0.8786 -2.6174 1.2081
H -4.8181 2.7379 1.9522
C 3.4074 -2.1474 -0.5734
C -1.5465 2.4671 -0.5796
C 4.3487 -2.2971 -1.6209
C 4.9344 -2.9021 0.9191
H -2.3914 2.6737 -1.2414
C 2.0938 -1.6612 -0.8738
H -1.9680 0.4427 -1.1124
H -3.6847 3.9181 0.1844
H -1.2399 4.3830 0.3227
C 5.8792 -3.0522 -0.1225
H 5.2029 -3.1583 1.9365
N 5.6057 -2.7599 -1.3707
H 0.8001 -0.9760 -2.4343
C -1.5069 0.9633 -0.2624
H 6.8735 -3.4220 0.0954
H -2.8441 -1.2702 1.9971
H -1.7499 0.9336 1.8589